Computed bonds broken and formed (isolated molecules, 298.15 K, bond dissociation enthalpies in kJ/mol, ±2 kJ/mol)

nitrobenzene (O=[N+]([O-])c1ccccc1) + hydrogen chloride (Cl) → O=[N+]([O-])c1cccc(Cl)c1 + hydrogen ([H][H])
Broken: C-H in nitrobenzene (O=[N+]([O-])c1ccccc1) 475.0, Cl-H in hydrogen chloride (Cl) 431.1
Formed: C-Cl in O=[N+]([O-])c1cccc(Cl)c1 402.6, H-H in hydrogen ([H][H]) 435.4
ΔH = 906.1 - 838.0 = 68.1 kJ/mol

CN(CCN)C(=O)C[SiH3] + hydrogen chloride (Cl) → O=C(Cl)C[SiH3] + CNCCN
Broken: C-N in CN(CCN)C(=O)C[SiH3] 376.6, Cl-H in hydrogen chloride (Cl) 431.1
Formed: C-Cl in O=C(Cl)C[SiH3] 351.3, N-H in CNCCN 390.8
ΔH = 807.7 - 742.1 = 65.6 kJ/mol

CSC(C)CS + chloromethane (CCl) → CSCC(C)SC + hydrogen chloride (Cl)
Broken: S-H in CSC(C)CS 363.6, C-Cl in chloromethane (CCl) 349.7
Formed: S-C in CSCC(C)SC 306.1, H-Cl in hydrogen chloride (Cl) 431.1
ΔH = 713.3 - 737.2 = -23.9 kJ/mol